Reaction energies, calculated (gas phase, 298.15 K, machine-learned potential, ±0.5 kcal/mol)

reaction,type,ΔH (kcal/mol)
O=CCO + C#N (hydrogen cyanide) = N#CC(O)CO,addition of hydrogen cyanide to the carbonyl group,-13.5
O=CCO = O=CC=O (glyoxal) + [H][H] (hydrogen),loss of hydrogen from the alcohol,24.5
C=CC(O)CC=O + BrBr (bromine) = O=CCC(O)C(Br)CBr,addition of bromine to the C=C bond,-29.9
C=CC(O)CC=O + [H][H] (hydrogen) = CCC(O)CC=O,hydrogenation of the C=C bond,-31.5
Fc1cnccc1Cl + ClCl (chlorine) = Fc1cncc(Cl)c1Cl + Cl (hydrogen chloride),chlorination of the aromatic ring,-26.2
Fc1cnccc1Cl + O[N+](=O)[O-] (nitric acid) = O=[N+]([O-])c1cc(Cl)c(F)cn1 + O (water),nitration of the aromatic ring with nitric acid,-26.6